# Computed conformers (isolated molecules, atoms numbered as in the SMILES, hydrogens last, ±0.4 kJ/mol)

## C[Si](C)(C)c1ccccc1O[C@@]12S[C@@H]1CC[C@H]2Cc1ccno1

{"conformer": "1", "shape": "C1-Si2-C5-C6 103°; C9-C10-O11-C12 6°; C10-O11-C12-S13 67°; C16-C17-C18-C19 51°; C17-C18-C19-C20 85°", "delta_e_kj_per_mol": 0.0}
{"conformer": "2", "shape": "C1-Si2-C5-C6 -6°; C9-C10-O11-C12 -1°; C10-O11-C12-S13 73°; C16-C17-C18-C19 46°; C17-C18-C19-C20 -110°", "delta_e_kj_per_mol": 0.2}
{"conformer": "3", "shape": "C1-Si2-C5-C6 1°; C9-C10-O11-C12 -9°; C10-O11-C12-S13 81°; C16-C17-C18-C19 -64°; C17-C18-C19-C20 121°", "delta_e_kj_per_mol": 1.1}
{"conformer": "4", "shape": "C1-Si2-C5-C6 -113°; C9-C10-O11-C12 5°; C10-O11-C12-S13 71°; C16-C17-C18-C19 -170°; C17-C18-C19-C20 46°", "delta_e_kj_per_mol": 4.0}

## C[Si](C)(C)c1cccnc1C(=O)Nc1ccc(CO)cc1

{"conformer": "1", "shape": "C1-Si2-C5-C6 -114°; N9-C10-C11-O12 180°; C10-C11-N13-C14 -179°; C11-N13-C14-C15 -1°; C16-C17-C18-O19 113°; hydrogen bond N13-H···N9 2.06 Å", "delta_e_kj_per_mol": 0.0}
{"conformer": "2", "shape": "C1-Si2-C5-C6 -1°; N9-C10-C11-O12 -179°; C10-C11-N13-C14 -179°; C11-N13-C14-C15 -178°; C16-C17-C18-O19 134°; hydrogen bond N13-H···N9 2.06 Å", "delta_e_kj_per_mol": 0.7}
{"conformer": "3", "shape": "C1-Si2-C5-C6 0°; N9-C10-C11-O12 180°; C10-C11-N13-C14 180°; C11-N13-C14-C15 -1°; C16-C17-C18-O19 -177°; hydrogen bond N13-H···N9 2.07 Å", "delta_e_kj_per_mol": 4.4}
{"conformer": "4", "shape": "C1-Si2-C5-C6 113°; N9-C10-C11-O12 -178°; C10-C11-N13-C14 -180°; C11-N13-C14-C15 -178°; C16-C17-C18-O19 166°; hydrogen bond N13-H···N9 2.07 Å", "delta_e_kj_per_mol": 5.5}

## C[Si](C)(C)c1cccnc1CNc1ccc2n[nH]cc2c1

{"conformer": "1", "shape": "C1-Si2-C5-C6 109°; N9-C10-C11-N12 -27°; C10-C11-N12-C13 167°; C11-N12-C13-C14 -167°", "delta_e_kj_per_mol": 0.0}
{"conformer": "2", "shape": "C1-Si2-C5-C6 143°; N9-C10-C11-N12 121°; C10-C11-N12-C13 177°; C11-N12-C13-C14 170°", "delta_e_kj_per_mol": 2.2}
{"conformer": "3", "shape": "C1-Si2-C5-C6 94°; N9-C10-C11-N12 -133°; C10-C11-N12-C13 77°; C11-N12-C13-C14 169°", "delta_e_kj_per_mol": 2.6}
{"conformer": "4", "shape": "C1-Si2-C5-C6 5°; N9-C10-C11-N12 32°; C10-C11-N12-C13 64°; C11-N12-C13-C14 -166°", "delta_e_kj_per_mol": 4.7}

## C[Si](C)(C)c1cccnc1OCc1ccccc1

{"conformer": "1", "shape": "C1-Si2-C5-C6 0°; N9-C10-O11-C12 0°; C10-O11-C12-C13 180°; O11-C12-C13-C14 88°", "delta_e_kj_per_mol": 0.0}
{"conformer": "2", "shape": "C1-Si2-C5-C6 -2°; N9-C10-O11-C12 2°; C10-O11-C12-C13 179°; O11-C12-C13-C14 104°", "delta_e_kj_per_mol": 0.1}
{"conformer": "3", "shape": "C1-Si2-C5-C6 121°; N9-C10-O11-C12 8°; C10-O11-C12-C13 81°; O11-C12-C13-C14 72°", "delta_e_kj_per_mol": 1.0}
{"conformer": "4", "shape": "C1-Si2-C5-C6 122°; N9-C10-O11-C12 9°; C10-O11-C12-C13 83°; O11-C12-C13-C14 -103°", "delta_e_kj_per_mol": 1.1}
{"conformer": "5", "shape": "C1-Si2-C5-C6 118°; N9-C10-O11-C12 6°; C10-O11-C12-C13 73°; O11-C12-C13-C14 41°", "delta_e_kj_per_mol": 1.4}

## C[Si](C)(C)c1ccnc(C(=O)O)c1

{"conformer": "1", "shape": "C1-Si2-C5-C6 1°; N8-C9-C10-O11 -180°; C9-C10-O12-H25 0°; hydrogen bond O12-H···N8 1.98 Å", "delta_e_kj_per_mol": 0.0}
{"conformer": "2", "shape": "C1-Si2-C5-C6 149°; N8-C9-C10-O11 180°; C9-C10-O12-H25 0°; hydrogen bond O12-H···N8 1.97 Å", "delta_e_kj_per_mol": 0.6}
{"conformer": "3", "shape": "C1-Si2-C5-C6 121°; N8-C9-C10-O11 180°; C9-C10-O12-H25 180°", "delta_e_kj_per_mol": 16.4}
{"conformer": "4", "shape": "C1-Si2-C5-C6 -180°; N8-C9-C10-O11 -179°; C9-C10-O12-H25 -180°", "delta_e_kj_per_mol": 16.7}
{"conformer": "5", "shape": "C1-Si2-C5-C6 0°; N8-C9-C10-O11 1°; C9-C10-O12-H25 -180°", "delta_e_kj_per_mol": 22.2}

## C[Si](C)(C)c1ccnc(CN[C@@H]2CCC[C@@H]3CCO[C@@H]32)c1

{"conformer": "1", "shape": "C1-Si2-C5-C6 122°; N8-C9-C10-N11 -146°; C9-C10-N11-C12 68°; C10-N11-C12-C13 -179°; N11 on C12 equatorial; C17 on C16 equatorial; O19 on C20 axial", "delta_e_kj_per_mol": 0.0}
{"conformer": "2", "shape": "C1-Si2-C5-C6 -8°; N8-C9-C10-N11 162°; C9-C10-N11-C12 172°; C10-N11-C12-C13 -174°; N11 on C12 equatorial; C17 on C16 equatorial; O19 on C20 axial", "delta_e_kj_per_mol": 2.9}
{"conformer": "3", "shape": "C1-Si2-C5-C6 -163°; N8-C9-C10-N11 165°; C9-C10-N11-C12 172°; C10-N11-C12-C13 -174°; N11 on C12 equatorial; C17 on C16 equatorial; O19 on C20 axial", "delta_e_kj_per_mol": 3.5}
{"conformer": "4", "shape": "C1-Si2-C5-C6 53°; N8-C9-C10-N11 56°; C9-C10-N11-C12 180°; C10-N11-C12-C13 -175°; N11 on C12 equatorial; C17 on C16 equatorial; O19 on C20 axial", "delta_e_kj_per_mol": 7.3}
{"conformer": "5", "shape": "C1-Si2-C5-C6 -4°; N8-C9-C10-N11 -144°; C9-C10-N11-C12 92°; C10-N11-C12-C13 -71°", "delta_e_kj_per_mol": 11.9}